Conformers (calculated, isolated molecules, atoms numbered as in the SMILES, hydrogens last, from a machine-learned potential, ±0.1 kcal/mol)

Cc1cc(OCC(C)(C)C)cc(S(C)(=O)=O)n1

conformer: shape | energy above the lowest (kcal/mol)
1: C3-C4-O5-C6 179°; C4-O5-C6-C7 -179°; O5-C6-C7-C8 61°; C11-C12-S13-C14 -136° | 0.00
2: C3-C4-O5-C6 -2°; C4-O5-C6-C7 -179°; O5-C6-C7-C8 179°; C11-C12-S13-C14 133° | 0.73
3: C3-C4-O5-C6 -2°; C4-O5-C6-C7 -180°; O5-C6-C7-C8 59°; C11-C12-S13-C14 132° | 0.80
4: C3-C4-O5-C6 -178°; C4-O5-C6-C7 -101°; O5-C6-C7-C8 -177°; C11-C12-S13-C14 134° | 1.77
5: C3-C4-O5-C6 0°; C4-O5-C6-C7 -180°; O5-C6-C7-C8 -61°; C11-C12-S13-C14 -180° | 2.05

Cc1cc(OCC=O)cc(C(F)F)c1C(C)(C)C

1: C3-C4-O5-C6 177°; C4-O5-C6-C7 -180°; O5-C6-C7-O8 180°; C9-C10-C11-F12 0°; C10-C14-C15-C16 100° | 0.00
2: C3-C4-O5-C6 0°; C4-O5-C6-C7 72°; O5-C6-C7-O8 -165°; C9-C10-C11-F12 119°; C10-C14-C15-C16 -138° | 0.09
3: C3-C4-O5-C6 -178°; C4-O5-C6-C7 72°; O5-C6-C7-O8 -171°; C9-C10-C11-F12 0°; C10-C14-C15-C16 137° | 0.22
4: C3-C4-O5-C6 0°; C4-O5-C6-C7 180°; O5-C6-C7-O8 179°; C9-C10-C11-F12 -1°; C10-C14-C15-C16 20° | 0.24
5: C3-C4-O5-C6 179°; C4-O5-C6-C7 77°; O5-C6-C7-O8 -1°; C9-C10-C11-F12 65°; C10-C14-C15-C16 53° | 0.87

Cc1cc(OCO)cc(OC(F)(F)F)c1C(=O)CF

1: C3-C4-O5-C6 -170°; C4-O5-C6-O7 -74°; O5-C6-O7-H26 -66°; C8-C9-O10-C11 -39°; C9-O10-C11-F12 79° | 0.00
2: C3-C4-O5-C6 171°; C4-O5-C6-O7 72°; O5-C6-O7-H26 65°; C8-C9-O10-C11 -37°; C9-O10-C11-F12 79° | 0.22
3: C3-C4-O5-C6 -11°; C4-O5-C6-O7 74°; O5-C6-O7-H26 66°; C8-C9-O10-C11 -36°; C9-O10-C11-F12 78° | 0.25
4: C3-C4-O5-C6 -11°; C4-O5-C6-O7 74°; O5-C6-O7-H26 66°; C8-C9-O10-C11 26°; C9-O10-C11-F12 49° | 0.98